Computed enthalpies of isomers (isolated molecules, 298.15 K, ±0.011 eV):

C5H4FNO2:

isomer: enthalpy above the lowest of these (eV)
N#C[C@H]1C[C@@H](F)OC1=O: 0.062
N#C[C@H]1C[C@H](F)OC1=O: 0.000

C2H5Br2N:

BrCNCBr: 0.319
N[C@H](Br)CBr: 0.000

C11H23NO4S2:

CNC[C@H](C)O[C@H]1CC[C@@H](S(C)(=O)=O)OC[C@H]1S: 0.195
CNC[C@H](C)O[C@@H]1CC[C@H](S(C)(=O)=O)OC[C@H]1S: 0.071
CNC[C@H](C)O[C@H]1CC[C@@H](S(C)(=O)=O)OC[C@@H]1S: 0.015
CNC[C@H](C)O[C@H]1CC[C@H](S(C)(=O)=O)OC[C@@H]1S: 0.000

C6H12ClN:

CC/C=C\N(C)CCl: 0.153
CC/C=C/N(C)CCl: 0.000

C10H13N2O2P:

CP(C)/C=N\Cc1ccc([N+](=O)[O-])cc1: 0.103
CP(C)/C=N/Cc1ccc([N+](=O)[O-])cc1: 0.000

C16H24N4O2:

CC(C)(C)[C@H](O)Cc1ccccc1[C@H](CN)Oc1cn[nH]n1: 0.228
CC(C)(C)[C@H](O)Cc1ccccc1[C@@H](CN)Oc1cn[nH]n1: 0.000